## Calculated tautomeric equilibria (isolated molecules, 298.15 K, ±1.9 kJ/mol)

tautomer A           tautomer B           ΔH (A to B) (kJ/mol)  ΔG (A to B) (kJ/mol)
CCC(C=C(O)O)(OC)OC   CCC(CC(=O)O)(OC)OC   -79.0                 -77.5
CS(=O)(=O)COC(O)C=S  CS(=O)(=O)COC(=O)CS  -107.7                -107.4
CS(=O)(=O)COC(O)=CS  CS(=O)(=O)COC(=O)CS  -92.7                 -92.6